Conformers (calculated, isolated molecules, atoms numbered as in the SMILES, hydrogens last, ±0.004 eV)

COCC(=O)NCSC:

conformer,shape,ΔE (eV)
1,C1-O2-C3-C4 -179°; O2-C3-C4-O5 -176°; C3-C4-N6-C7 -176°; C4-N6-C7-S8 105°; N6-C7-S8-C9 -64°,0.000
2,C1-O2-C3-C4 81°; O2-C3-C4-O5 -162°; C3-C4-N6-C7 -176°; C4-N6-C7-S8 103°; N6-C7-S8-C9 -69°,0.017
3,C1-O2-C3-C4 84°; O2-C3-C4-O5 -167°; C3-C4-N6-C7 174°; C4-N6-C7-S8 -105°; N6-C7-S8-C9 66°,0.028
4,C1-O2-C3-C4 179°; O2-C3-C4-O5 176°; C3-C4-N6-C7 175°; C4-N6-C7-S8 -90°; N6-C7-S8-C9 -68°,0.074

COCCC(=O)NCC(C)(C)C:

conformer,shape,ΔE (eV)
1,C1-O2-C3-C4 177°; O2-C3-C4-C5 -73°; C3-C4-C5-O6 -127°; C4-C5-N7-C8 -176°; C5-N7-C8-C9 101°; hydrogen bond N7-H···O2 2.06 Å,0.000
2,C1-O2-C3-C4 179°; O2-C3-C4-C5 -71°; C3-C4-C5-O6 -142°; C4-C5-N7-C8 179°; C5-N7-C8-C9 -101°; hydrogen bond N7-H···O2 2.01 Å,0.011
3,C1-O2-C3-C4 -70°; O2-C3-C4-C5 -63°; C3-C4-C5-O6 -152°; C4-C5-N7-C8 178°; C5-N7-C8-C9 -101°; hydrogen bond N7-H···O2 1.98 Å,0.054
4,C1-O2-C3-C4 177°; O2-C3-C4-C5 -68°; C3-C4-C5-O6 -77°; C4-C5-N7-C8 -173°; C5-N7-C8-C9 -107°,0.066